# Tautomers (computed, isolated molecules, 298.15 K, from a machine-learned potential, ±0.016 eV)

tautomer A,tautomer B,ΔH (A to B) (eV),ΔG (A to B) (eV)
ON=Cc1ncno1,ON=C=C1NC=NO1,1.996,1.955
ON=Cc1ncno1,O=NC=C1N=CNO1,1.656,1.660
ON=Cc1ncno1,O=NC=C1NC=NO1,1.002,1.014
ON=Cc1ncno1,O=NCc1ncno1,0.712,0.674
ON=Cc1ncns1,ON=C=C1N=CNS1,2.128,2.056
ON=Cc1ncns1,O=NC=C1N=CNS1,1.366,1.336
ON=Cc1ncns1,ON=C=C1NC=NS1,1.859,1.785
ON=Cc1ncns1,O=NC=C1NC=NS1,1.016,1.006
ON=Cc1ncon1,O=NC=C1N=CON1,1.452,1.459
ON=Cc1ncon1,ON=C=C1N=CON1,2.150,2.102
ON=Cc1ncon1,O=NCc1ncon1,0.651,0.634
ON=Cc1nnc[nH]1,O=NC=C1NC=NN1,0.764,0.779
ON=Cc1nnc[nH]1,ON=Cc1nc[nH]n1,-0.070,-0.058
ON=Cc1nnc[nH]1,ON=C=C1N=CNN1,2.334,2.277
ON=Cc1nnc[nH]1,ONC=C1N=CN=N1,0.634,0.661
ON=Cc1nnco1,ON=C=C1NN=CO1,1.855,1.820
ON=Cc1nnco1,O=NC=C1NN=CO1,0.732,0.763
ON=Cc1nnco1,O=NCc1nnco1,0.688,0.671
ON=Cc1nncs1,O=NCc1nncs1,0.816,0.785
ON=Cc1nncs1,ON=C=C1NN=CS1,1.737,1.691
ON=Cc1nncs1,O=NC=C1NN=CS1,0.720,0.751
ON=Cc1nnn[nH]1,ON=Cc1nn[nH]n1,0.102,0.077
ON=Cc1nnn[nH]1,O=NCc1nn[nH]n1,0.777,0.724
ON=Cc1nnn[nH]1,ONC=C1N=NN=N1,0.781,0.803
ON=Cc1nnn[nH]1,O=NC=C1NN=NN1,0.949,0.959
ON=Cc1nnon1,O=NC=C1N=NON1,1.694,1.696
ON=Cc1nnon1,O=NCc1nnon1,0.659,0.641
ON=Cc1nnon1,ON=C=C1N=NON1,2.218,2.190
ON=Cc1nnsc1O,O=c1s[nH]nc1C=NO,0.252,0.216
ON=Cc1nnsc1O,O=NCc1nnsc1O,0.961,0.937
ON=Cc1nnsc1O,O=NCc1n[nH]sc1=O,0.866,0.820
ON=Cc1nnsc1O,O=C1SNNC1=C=NO,1.855,1.804
ON=Cc1nnsn1,O=NC=C1N=NSN1,1.545,1.537
ON=Cc1nnsn1,ON=C=C1N=NSN1,2.213,2.182
ON=Cc1nnsn1,O=NCc1nnsn1,0.639,0.626
ON=Cc1nsnc1O,ON=C=C1NSN=C1O,2.237,2.168
ON=Cc1nsnc1O,O=C1NSNC1=C=NO,2.216,2.154
ON=Cc1nsnc1O,O=NC=C1NSNC1=O,1.805,1.731
ON=Cc1nsnc1O,O=NCc1ns[nH]c1=O,1.134,1.077
ON=Cn1cc(S)nn1,ON=CN1CC(=S)N=N1,0.771,0.791
ON=Cn1cc(S)nn1,O=NCn1cc(S)nn1,0.769,0.730
ON=Cn1cc(S)nn1,O=NCN1CC(=S)N=N1,1.564,1.586